Tautomers, computed (gas phase, 298.15 K, from a machine-learned potential, ±2 kJ/mol)

tautomer A: tautomer B | ΔH (A to B) (kJ/mol) | ΔG (A to B) (kJ/mol)
- C=Cc1nc(OC(C)=O)c[nH]1: C=C(O)OC1=NC(=CC)N=C1 | 118 | 122
- C=Cc1nc(OC(C)=O)c[nH]1: C=Cc1ncc(OC(=C)O)[nH]1 | 127 | 130
- C=Cc1nc(OC(C)=O)c[nH]1: CC=C1N=CC(OC(C)=O)=N1 | 33 | 33
- C=Cc1nc(OC(C)=O)c[nH]1: C=Cc1ncc(OC(C)=O)[nH]1 | 10 | 10
- C=Cc1nc(S(C)(=O)=O)c[nH]1: C=Cc1ncc(S(C)(=O)=O)[nH]1 | 3 | 3
- C=Cc1nc(S(C)(=O)=O)c[nH]1: CC=C1N=CC(S(C)(=O)=O)=N1 | 55 | 55